**Electron affinities of radicals, calculated (isolated molecules, 298.15 K, ±0.4 kcal/mol)**

radical,anion,electron affinity (kcal/mol)
C[Si](C)(C)CC(=N)[O],C[Si](C)(C)CC(=N)[O-],65.8
Cc1ccc(CC(=N)[O])cc1,Cc1ccc(CC(=N)[O-])cc1,67.7
N#C[CH]C(=N)O,N#C[CH-]C(=N)O,59.4
N#CCC(=N)[O],N#CCC(=N)[O-],80.4
N=C(O)[CH]C(=O)O,N=C(O)[CH-]C(=O)O,63.2
N=C(O)CC([O])=O,N=C(O)CC(=O)[O-],101.5
N=C([O])CC(F)F,N=C([O-])CC(F)F,75.3
N=C([O])CC(N)=O,N=C([O-])CC(N)=O,81.1
N=C(O)[CH]C(N)=O,N=C(O)[CH-]C(N)=O,60.4
N=C([O])CC1CC1,N=C([O-])CC1CC1,65.8
N=C([O])CC1CCC1,N=C([O-])CC1CCC1,65.6
N=C([O])CC=O,N=C([O-])CC=O,75.9
N=C(O)[CH]C=O,N=C(O)[CH-]C=O,67.6
N=C(O)C[CH]C(=O)O,N=C(O)C[CH-]C(=O)O,58.7
N=C(O)CCC([O])=O,N=C(O)CCC(=O)[O-],100.3
N=C([O])CCCl,N=C([O-])CCCl,73.7
N=C([O])CCF,N=C([O-])CCF,72.0